Computed conformers of N#Cc1ccc(C[C@H](C(=O)O)C(F)(F)F)cc1 (gas phase, atoms numbered as in the SMILES, hydrogens last, from a machine-learned potential, ±0.004 eV)

conformer: shape | ΔE (eV)
1: C5-C6-C7-C8 -82°; C6-C7-C8-C9 -67°; C7-C8-C9-O10 -39°; C8-C9-O11-H23 179°; C7-C8-C12-F13 -65° | 0.000
2: C5-C6-C7-C8 103°; C6-C7-C8-C9 -59°; C7-C8-C9-O10 124°; C8-C9-O11-H23 -179°; C7-C8-C12-F13 53° | 0.051
3: C5-C6-C7-C8 -106°; C6-C7-C8-C9 -176°; C7-C8-C9-O10 -42°; C8-C9-O11-H23 179°; C7-C8-C12-F13 -74° | 0.091
4: C5-C6-C7-C8 -87°; C6-C7-C8-C9 69°; C7-C8-C9-O10 30°; C8-C9-O11-H23 -178°; C7-C8-C12-F13 -162° | 0.095
5: C5-C6-C7-C8 -105°; C6-C7-C8-C9 -171°; C7-C8-C9-O10 106°; C8-C9-O11-H23 179°; C7-C8-C12-F13 164° | 0.096